**Electron affinities of radicals, computed (gas phase, 298.15 K, machine-learned potential, ±0.5 kcal/mol)**

| radical | anion | electron affinity (kcal/mol) |
| --- | --- | --- |
| [NH]C(=O)c1cc(N)cc(O)n1 | [NH-]C(=O)c1cc(N)cc(O)n1 | 68.0 |
| [NH]c1cc(O)nc(C(N)=O)c1 | [NH-]c1cc(O)nc(C(N)=O)c1 | 61.1 |
| NC(=O)c1cc(N)cc([O])n1 | NC(=O)c1cc(N)cc([O-])n1 | 69.0 |
| CCCCC(C)C[NH] | CCCCC(C)C[NH-] | 18.7 |
| [O]CCOc1nnsn1 | [O-]CCOc1nnsn1 | 54.9 |
| [CH2]S(=O)(=O)C1CCCCC1c1ccccc1 | [CH2-]S(=O)(=O)C1CCCCC1c1ccccc1 | 49.6 |
| CS(=O)(=O)[C]1CCCCC1c1ccccc1 | CS(=O)(=O)[C-]1CCCCC1c1ccccc1 | 44.0 |
| [O]Cc1ccc2ccc(-c3ccccc3)cc2n1 | [O-]Cc1ccc2ccc(-c3ccccc3)cc2n1 | 53.8 |